# Calculated interaction energies (gas phase, molecules kept rigid in the shapes that they have in contact, zero with the same shapes far apart, from a machine-learned potential, ±0.4 kJ/mol)

## dimethyl sulfide (CSC) and hydrogen chloride (Cl), S···H

{"distance_angstrom": 1.82, "energy_kj_per_mol": -10.8}
{"distance_angstrom": 2.02, "energy_kj_per_mol": -24.7}
{"distance_angstrom": 2.22, "energy_kj_per_mol": -27.7}
{"distance_angstrom": 2.42, "energy_kj_per_mol": -26.0}
{"distance_angstrom": 2.62, "energy_kj_per_mol": -22.5}
{"distance_angstrom": 2.92, "energy_kj_per_mol": -16.8}
{"distance_angstrom": 3.22, "energy_kj_per_mol": -12.1}
{"distance_angstrom": 3.72, "energy_kj_per_mol": -6.9}
{"distance_angstrom": 4.22, "energy_kj_per_mol": -4.1}
{"distance_angstrom": 5.22, "energy_kj_per_mol": -1.6}
{"distance_angstrom": 6.22, "energy_kj_per_mol": -0.7}
{"distance_angstrom": 8.22, "energy_kj_per_mol": -0.2}

## C[C@@H](N)CN and pyridine (c1ccncc1), H···N

{"distance_angstrom": 1.82, "energy_kj_per_mol": -9.3}
{"distance_angstrom": 2.02, "energy_kj_per_mol": -18.0}
{"distance_angstrom": 2.22, "energy_kj_per_mol": -19.9}
{"distance_angstrom": 2.42, "energy_kj_per_mol": -18.9}
{"distance_angstrom": 2.62, "energy_kj_per_mol": -16.6}
{"distance_angstrom": 2.92, "energy_kj_per_mol": -13.0}
{"distance_angstrom": 3.22, "energy_kj_per_mol": -9.9}
{"distance_angstrom": 3.72, "energy_kj_per_mol": -6.2}
{"distance_angstrom": 4.22, "energy_kj_per_mol": -4.0}
{"distance_angstrom": 5.22, "energy_kj_per_mol": -1.9}
{"distance_angstrom": 6.22, "energy_kj_per_mol": -1.0}
{"distance_angstrom": 8.22, "energy_kj_per_mol": -0.5}

## O=C(Br)CO and dimethylamine (CNC), H···N

{"distance_angstrom": 1.39, "energy_kj_per_mol": -19.3}
{"distance_angstrom": 1.59, "energy_kj_per_mol": -46.7}
{"distance_angstrom": 1.79, "energy_kj_per_mol": -52.6}
{"distance_angstrom": 1.99, "energy_kj_per_mol": -49.4}
{"distance_angstrom": 2.19, "energy_kj_per_mol": -42.9}
{"distance_angstrom": 2.49, "energy_kj_per_mol": -32.5}
{"distance_angstrom": 2.79, "energy_kj_per_mol": -23.8}
{"distance_angstrom": 3.29, "energy_kj_per_mol": -14.0}
{"distance_angstrom": 3.79, "energy_kj_per_mol": -8.4}
{"distance_angstrom": 4.79, "energy_kj_per_mol": -3.5}
{"distance_angstrom": 5.79, "energy_kj_per_mol": -1.6}
{"distance_angstrom": 7.79, "energy_kj_per_mol": -0.5}

## acetylene (C#C) and N-methylacetamide (CNC(C)=O), H···O

{"distance_angstrom": 1.70, "energy_kj_per_mol": -8.1}
{"distance_angstrom": 1.90, "energy_kj_per_mol": -18.3}
{"distance_angstrom": 2.10, "energy_kj_per_mol": -20.6}
{"distance_angstrom": 2.30, "energy_kj_per_mol": -19.4}
{"distance_angstrom": 2.50, "energy_kj_per_mol": -17.0}
{"distance_angstrom": 2.80, "energy_kj_per_mol": -13.1}
{"distance_angstrom": 3.10, "energy_kj_per_mol": -9.9}
{"distance_angstrom": 3.60, "energy_kj_per_mol": -6.2}
{"distance_angstrom": 4.10, "energy_kj_per_mol": -4.0}
{"distance_angstrom": 5.10, "energy_kj_per_mol": -1.8}
{"distance_angstrom": 6.10, "energy_kj_per_mol": -1.0}
{"distance_angstrom": 8.10, "energy_kj_per_mol": -0.3}

## CC(=N)OCO and OC=O, O···H

{"distance_angstrom": 1.36, "energy_kj_per_mol": -15.4}
{"distance_angstrom": 1.56, "energy_kj_per_mol": -42.5}
{"distance_angstrom": 1.76, "energy_kj_per_mol": -48.1}
{"distance_angstrom": 1.96, "energy_kj_per_mol": -45.2}
{"distance_angstrom": 2.16, "energy_kj_per_mol": -39.4}
{"distance_angstrom": 2.46, "energy_kj_per_mol": -30.3}
{"distance_angstrom": 2.76, "energy_kj_per_mol": -22.8}
{"distance_angstrom": 3.26, "energy_kj_per_mol": -14.3}
{"distance_angstrom": 3.76, "energy_kj_per_mol": -9.3}
{"distance_angstrom": 4.76, "energy_kj_per_mol": -4.4}
{"distance_angstrom": 5.76, "energy_kj_per_mol": -2.3}
{"distance_angstrom": 7.76, "energy_kj_per_mol": -0.9}

## guanidinium (NC(N)=[NH2+]) and dimethyl sulfone (CS(C)(=O)=O), H···O

{"distance_angstrom": 1.45, "energy_kj_per_mol": -65.2}
{"distance_angstrom": 1.65, "energy_kj_per_mol": -108.3}
{"distance_angstrom": 1.85, "energy_kj_per_mol": -117.6}
{"distance_angstrom": 2.05, "energy_kj_per_mol": -112.6}
{"distance_angstrom": 2.25, "energy_kj_per_mol": -102.7}
{"distance_angstrom": 2.55, "energy_kj_per_mol": -86.5}
{"distance_angstrom": 2.85, "energy_kj_per_mol": -72.6}
{"distance_angstrom": 3.35, "energy_kj_per_mol": -55.5}
{"distance_angstrom": 3.85, "energy_kj_per_mol": -43.9}
{"distance_angstrom": 4.85, "energy_kj_per_mol": -29.9}
{"distance_angstrom": 5.85, "energy_kj_per_mol": -21.6}
{"distance_angstrom": 7.85, "energy_kj_per_mol": -13.1}